Calculated enthalpies of isomers of C4H4N2O5 (isolated molecules, 298.15 K, from a machine-learned potential, ±0.2 kcal/mol):

isomer,enthalpy above the lowest of these (kcal/mol)
O=C[C@@H](/C=C/[N+](=O)[O-])[N+](=O)[O-],0.9
O=C[C@@H](/C=C\[N+](=O)[O-])[N+](=O)[O-],0.0